Spider of single atoms of H and Li, H17Li21, calculated:

Start (Å):
Li 1.03 1.31 0.06
Li -0.41 1.56 -0.06
Li -1.52 0.72 -0.04
Li -1.48 -0.67 0.03
Li -0.39 -1.54 -0.11
H 1.08 -1.24 0.06
H 3.06 1.31 0.79
Li 4.27 1.79 1.37
Li 5.40 2.33 0.04
Li 6.44 2.72 -1.17
Li 1.22 3.12 0.84
Li 1.86 4.38 1.43
H 2.22 5.30 0.22
Li 2.61 6.59 -1.29
H -1.20 3.08 0.76
H -1.87 4.33 1.45
H -2.26 5.49 0.09
Li -2.81 6.33 -1.21
H -2.97 1.18 0.79
Li -4.53 1.78 1.37
H -5.43 2.13 -0.01
H -6.51 2.59 -1.06
H -3.11 -1.18 0.83
Li -4.25 -1.88 1.36
H -5.42 -2.27 0.09
Li -6.45 -2.72 -1.23
Li -1.12 -3.11 0.84
H -1.78 -4.38 1.47
Li -2.23 -5.46 0.10
H -2.62 -6.35 -1.10
Li 1.32 -3.11 0.91
H 1.89 -4.37 1.34
Li 2.19 -5.46 0.11
H 2.71 -6.45 -1.18
H 3.14 -1.26 0.80
Li 4.52 -1.81 1.38
Li 5.35 -2.18 0.13
H 6.39 -2.65 -1.26

Relaxed: H12Li17, HLi4 and 2 H2 (hydrogen)
Energy released: 40.6 eV, ±2%

Heated to 2200 K, 1.5 ps at each temperature: H8Li11, 2 H2Li3, 2 H2, 4 Li and H